Conformers, calculated (isolated molecules, atoms numbered as in the SMILES, hydrogens last, machine-learned potential, ±0.004 eV):

FC(F)(F)[C@@H]1CCC[C@@H]2NCN[C@@H]21:

conformer  shape                                                                         relative energy (eV)
1          F1-C2-C5-C6 55°; C2 on C5 equatorial; N10 on C9 equatorial; N12 on C13 axial  0.000
2          F1-C2-C5-C6 -61°                                                              0.130
3          F1-C2-C5-C6 66°; C2 on C5 axial; N10 on C9 axial; N12 on C13 equatorial       0.345

FC(F)(F)[C@@H]1CCC[C@@H]2NCN[C@H]21:

conformer  shape                                                                               relative energy (eV)
1          F1-C2-C5-C6 62°; C2 on C5 equatorial; N10 on C9 equatorial; N12 on C13 equatorial   0.000
2          F1-C2-C5-C6 -51°; C2 on C5 equatorial; N10 on C9 equatorial; N12 on C13 equatorial  0.041
3          F1-C2-C5-C6 175°                                                                    0.150
4          F1-C2-C5-C6 174°                                                                    0.189
5          F1-C2-C5-C6 -61°                                                                    0.248

FC(F)(F)[C@@H]1CCC[C@H]2NCN[C@@H]12:

conformer  shape                                                                           relative energy (eV)
1          F1-C2-C5-C6 62°; C2 on C5 equatorial; N10 on C9 axial; N12 on C13 equatorial    0.000
2          F1-C2-C5-C6 -174°; C2 on C5 equatorial; N10 on C9 axial; N12 on C13 equatorial  0.027
3          F1-C2-C5-C6 -178°                                                               0.110

FC(F)(F)[C@@H]1CCC[C@H]2NCN[C@H]12:

conformer  shape                                                                          relative energy (eV)
1          F1-C2-C5-C6 60°; C2 on C5 axial; N10 on C9 equatorial; N12 on C13 equatorial   0.000
2          F1-C2-C5-C6 -50°; C2 on C5 axial; N10 on C9 equatorial; N12 on C13 equatorial  0.052
3          F1-C2-C5-C6 -50°                                                               0.160
4          F1-C2-C5-C6 -165°                                                              0.198

FC(F)(F)[C@@H]1CCC[C@@H]2OCCC[C@@H]21:

conformer  shape                                                                                                          relative energy (eV)
1          F1-C2-C5-C6 71°; C2 on C5 axial; O10 on C9 axial; C13 on C14 equatorial; C8 on C9 equatorial; C5 on C14 axial  0.000
2          F1-C2-C5-C6 175°                                                                                               0.013
3          F1-C2-C5-C6 173°                                                                                               0.082
4          F1-C2-C5-C6 -51°                                                                                               0.218
5          F1-C2-C5-C6 -60°                                                                                               0.263

FC(F)(F)[C@@H]1CCC[C@@H]2OCCC[C@H]21:

conformer  shape                                                                                                                           relative energy (eV)
1          F1-C2-C5-C6 -165°; C2 on C5 equatorial; O10 on C9 equatorial; C13 on C14 equatorial; C8 on C9 equatorial; C5 on C14 equatorial  0.000
2          F1-C2-C5-C6 -61°                                                                                                                0.221
3          F1-C2-C5-C6 -170°                                                                                                               0.271